Conformers, calculated (gas phase, atoms numbered as in the SMILES, hydrogens last, machine-learned potential, ±0.4 kJ/mol)

C=C/C=C\[C@@H](O)C(F)F:

conformer  shape                                                                     ΔE (kJ/mol)
1          C1-C2-C3-C4 178°; C3-C4-C5-O6 65°; C4-C5-O6-H16 45°; C4-C5-C7-F8 59°      0.0
2          C1-C2-C3-C4 180°; C3-C4-C5-O6 110°; C4-C5-O6-H16 50°; C4-C5-C7-F8 -58°    1.6
3          C1-C2-C3-C4 -179°; C3-C4-C5-O6 124°; C4-C5-O6-H16 -52°; C4-C5-C7-F8 177°  3.6
4          C1-C2-C3-C4 45°; C3-C4-C5-O6 130°; C4-C5-O6-H16 -180°; C4-C5-C7-F8 -176°  7.1
5          C1-C2-C3-C4 -179°; C3-C4-C5-O6 -37°; C4-C5-O6-H16 -48°; C4-C5-C7-F8 174°  7.3

C=C/C=C/[C@@H](O)C=O:

conformer  shape                                                                                                      ΔE (kJ/mol)
1          C1-C2-C3-C4 180°; C3-C4-C5-O6 131°; C4-C5-O6-H15 124°; C4-C5-C7-O8 -123°; hydrogen bond O6-H···O8 2.04 Å   0.0
2          C1-C2-C3-C4 -180°; C3-C4-C5-O6 -6°; C4-C5-O6-H15 124°; C4-C5-C7-O8 -126°; hydrogen bond O6-H···O8 2.03 Å   0.2
3          C1-C2-C3-C4 179°; C3-C4-C5-O6 -111°; C4-C5-O6-H15 115°; C4-C5-C7-O8 -119°; hydrogen bond O6-H···O8 2.06 Å  8.7
4          C1-C2-C3-C4 -179°; C3-C4-C5-O6 -9°; C4-C5-O6-H15 -60°; C4-C5-C7-O8 81°                                     11.4

C=C/C=C\[C@@H](O)Cc1ccccc1:

conformer  shape                                                                                      ΔE (kJ/mol)
1          C1-C2-C3-C4 178°; C3-C4-C5-O6 143°; C4-C5-O6-H20 -54°; C4-C5-C7-C8 70°; C5-C7-C8-C9 -95°   0.0
2          C1-C2-C3-C4 178°; C3-C4-C5-O6 145°; C4-C5-O6-H20 176°; C4-C5-C7-C8 -177°; C5-C7-C8-C9 91°  0.8
3          C1-C2-C3-C4 179°; C3-C4-C5-O6 135°; C4-C5-O6-H20 65°; C4-C5-C7-C8 -61°; C5-C7-C8-C9 92°    4.2
4          C1-C2-C3-C4 179°; C3-C4-C5-O6 123°; C4-C5-O6-H20 -59°; C4-C5-C7-C8 174°; C5-C7-C8-C9 81°   4.4
5          C1-C2-C3-C4 -178°; C3-C4-C5-O6 -39°; C4-C5-O6-H20 -48°; C4-C5-C7-C8 61°; C5-C7-C8-C9 -97°  7.4